Relaxed molecules: calculated positions (bohr); atoms in the order of the SMILES, hydrogens last

## COOc1cccc(CBr)c1

atom,x (bohr),y (bohr),z (bohr)
C1,1.647,4.910,-3.488
O2,-0.731,4.519,-2.315
O3,-0.201,4.272,0.344
C4,-0.288,1.778,1.061
C5,0.256,1.359,3.606
C6,0.204,-1.090,4.529
C7,-0.372,-3.108,2.941
C8,-0.905,-2.662,0.409
C9,-1.505,-4.804,-1.315
Br10,1.522,-5.923,-3.146
C11,-0.871,-0.201,-0.546
H12,2.551,6.601,-2.745
H13,1.201,5.163,-5.478
H14,2.870,3.271,-3.241
H15,0.700,2.946,4.810
H16,0.619,-1.427,6.500
H17,-0.397,-5.018,3.666
H18,-2.843,-4.286,-2.780
H19,-2.161,-6.460,-0.304
H20,-1.297,0.157,-2.508

## N#CCCC(=O)Cc1ccc(F)cc1

atom,x (bohr),y (bohr),z (bohr)
N1,-9.181,1.798,1.793
C2,-7.110,2.026,2.451
C3,-4.471,2.317,3.214
C4,-2.733,2.446,0.922
C5,-0.008,2.825,1.685
O6,0.597,3.176,3.863
C7,1.935,2.657,-0.414
C8,2.354,-0.077,-1.113
C9,3.503,-1.710,0.610
C10,3.858,-4.246,0.031
C11,3.041,-5.123,-2.293
F12,3.378,-7.570,-2.864
C13,1.890,-3.566,-4.044
C14,1.551,-1.032,-3.431
H15,-3.943,0.739,4.424
H16,-4.284,4.023,4.348
H17,-3.276,4.003,-0.323
H18,-2.870,0.728,-0.213
H19,1.275,3.704,-2.062
H20,3.673,3.516,0.274
H21,4.122,-0.990,2.421
H22,4.749,-5.531,1.343
H23,1.284,-4.327,-5.836
H24,0.660,0.215,-4.786